# Bond strengths (calculated, gas phase, 298.15 K, ±0.02 eV)

## CC(C)CN(C)C(=O)C[N+](=O)[O-]

| bond | radicals formed | bond dissociation enthalpy (eV) |
| --- | --- | --- |
| C-N | [CH2]C(=O)N(C)CC(C)C + O=[N+][O-] | 2.333 |
| C-C | CC(C)CN(C)[C]=O + [CH2][N+](=O)[O-] | 3.523 |
| C-C | isopropyl radical (C[CH]C) + [CH2]N(C)C(=O)C[N+](=O)[O-] | 3.530 |
| C-C | methyl radical ([CH3]) + C[CH]CN(C)C(=O)C[N+](=O)[O-] | 3.798 |
| C-N | CC(C)C[N]C(=O)C[N+](=O)[O-] + methyl radical ([CH3]) | 3.834 |
| C-N | [CH2]C(C)C + C[N]C(=O)C[N+](=O)[O-] | 3.954 |
| C-N | C[N]CC(C)C + O=[C]C[N+](=O)[O-] | 3.996 |
| C-H | [CH2]N(CC(C)C)C(=O)C[N+](=O)[O-] + hydrogen atom ([H]) | 4.010 |
| C-H | CC(C)[CH]N(C)C(=O)C[N+](=O)[O-] + hydrogen atom ([H]) | 4.032 |
| C-H | C[C](C)CN(C)C(=O)C[N+](=O)[O-] + hydrogen atom ([H]) | 4.154 |
| C-H | CC(C)CN(C)C(=O)[CH][N+](=O)[O-] + hydrogen atom ([H]) | 4.162 |
| C-H | [CH2]C(C)CN(C)C(=O)C[N+](=O)[O-] + hydrogen atom ([H]) | 4.423 |

## O=[N+]([O-])c1cocc1CO

| bond | radicals formed | bond dissociation enthalpy (eV) |
| --- | --- | --- |
| C-N | O=[N+][O-] + OCc1[c]coc1 | 3.441 |
| C-O | [CH2]c1cocc1[N+](=O)[O-] + hydroxyl radical ([OH]) | 3.656 |
| C-H | O=[N+]([O-])c1cocc1[CH]O + hydrogen atom ([H]) | 3.718 |
| O-H | [O]Cc1cocc1[N+](=O)[O-] + hydrogen atom ([H]) | 4.622 |
| C-C | O=[N+]([O-])c1[c]coc1 + [CH2]O | 4.797 |
| C-H | O=[N+]([O-])c1co[c]c1CO + hydrogen atom ([H]) | 5.257 |
| C-H | O=[N+]([O-])c1[c]occ1CO + hydrogen atom ([H]) | 5.296 |

## Cc1ccc(CC(=O)N(C)CN)cc1

| bond | radicals formed | bond dissociation enthalpy (eV) |
| --- | --- | --- |
| C-C | [CH2]c1ccc(C)cc1 + CN([C]=O)CN | 3.235 |
| C-N | [CH2]N(C)C(=O)Cc1ccc(C)cc1 + amino radical ([NH2]) | 3.571 |
| C-N | C[N]C(=O)Cc1ccc(C)cc1 + [CH2]N | 3.754 |
| C-H | Cc1ccc([CH]C(=O)N(C)CN)cc1 + hydrogen atom ([H]) | 3.778 |
| C-H | [CH2]c1ccc(CC(=O)N(C)CN)cc1 + hydrogen atom ([H]) | 3.882 |
| C-N | Cc1ccc(CC(=O)[N]CN)cc1 + methyl radical ([CH3]) | 3.887 |
| C-N | Cc1ccc(C[C]=O)cc1 + C[N]CN | 4.005 |
| C-H | [CH2]N(CN)C(=O)Cc1ccc(C)cc1 + hydrogen atom ([H]) | 4.024 |
| C-H | Cc1ccc(CC(=O)N(C)[CH]N)cc1 + hydrogen atom ([H]) | 4.070 |
| C-C | Cc1cc[c]cc1 + [CH2]C(=O)N(C)CN | 4.391 |
| N-H | Cc1ccc(CC(=O)N(C)C[NH])cc1 + hydrogen atom ([H]) | 4.456 |
| C-C | methyl radical ([CH3]) + CN(CN)C(=O)Cc1cc[c]cc1 | 4.493 |
| C-H | Cc1c[c]c(CC(=O)N(C)CN)cc1 + hydrogen atom ([H]) | 4.878 |
| C-H | Cc1[c]cc(CC(=O)N(C)CN)cc1 + hydrogen atom ([H]) | 4.884 |

## BrC1CCCS1

| bond | radicals formed | bond dissociation enthalpy (eV) |
| --- | --- | --- |
| C-Br | bromine atom ([Br]) + [CH]1CCCS1 | 2.710 |
| C-H | BrC1CC[CH]S1 + hydrogen atom ([H]) | 3.993 |
| C-H | Br[C]1CCCS1 + hydrogen atom ([H]) | 4.014 |
| C-H | BrC1[CH]CCS1 + hydrogen atom ([H]) | 4.139 |
| C-H | BrC1C[CH]CS1 + hydrogen atom ([H]) | 4.274 |

## O=C(O)c1cc2c(s1)CCC2

| bond | radicals formed | bond dissociation enthalpy (eV) |
| --- | --- | --- |
| C-H | O=C(O)c1cc2c(s1)[CH]CC2 + hydrogen atom ([H]) | 3.604 |
| C-H | O=C(O)c1cc2c(s1)CC[CH]2 + hydrogen atom ([H]) | 3.855 |
| C-H | O=C(O)c1cc2c(s1)C[CH]C2 + hydrogen atom ([H]) | 4.215 |
| C-O | O=[C]c1cc2c(s1)CCC2 + hydroxyl radical ([OH]) | 4.663 |
| O-H | [O]C(=O)c1cc2c(s1)CCC2 + hydrogen atom ([H]) | 4.762 |
| C-C | O=[C]O + [c]1cc2c(s1)CCC2 | 4.838 |
| C-H | O=C(O)c1[c]c2c(s1)CCC2 + hydrogen atom ([H]) | 5.046 |

## COc1cccc(NC(=O)CS(C)(=O)=O)c1

| bond | radicals formed | bond dissociation enthalpy (eV) |
| --- | --- | --- |
| C-O | methyl radical ([CH3]) + CS(=O)(=O)CC(=O)Nc1cccc([O])c1 | 2.891 |
| C-S | [CH2]C(=O)Nc1cccc(OC)c1 + C[S](=O)=O | 2.984 |
| C-S | COc1cccc(NC(=O)C[S](=O)=O)c1 + methyl radical ([CH3]) | 3.236 |
| C-N | COc1cccc([NH])c1 + CS(=O)(=O)C[C]=O | 3.847 |
| C-C | COc1cccc(N[C]=O)c1 + [CH2]S(C)(=O)=O | 3.954 |
| N-H | COc1cccc([N]C(=O)CS(C)(=O)=O)c1 + hydrogen atom ([H]) | 4.229 |
| C-H | [CH2]Oc1cccc(NC(=O)CS(C)(=O)=O)c1 + hydrogen atom ([H]) | 4.250 |
| C-H | COc1cccc(NC(=O)[CH]S(C)(=O)=O)c1 + hydrogen atom ([H]) | 4.306 |
| C-O | methoxy radical (C[O]) + CS(=O)(=O)CC(=O)Nc1c[c]ccc1 | 4.448 |
| C-H | [CH2]S(=O)(=O)CC(=O)Nc1cccc(OC)c1 + hydrogen atom ([H]) | 4.554 |
| C-H | COc1[c]c(NC(=O)CS(C)(=O)=O)ccc1 + hydrogen atom ([H]) | 4.893 |
| C-H | COc1c[c]cc(NC(=O)CS(C)(=O)=O)c1 + hydrogen atom ([H]) | 4.900 |
| C-N | COc1c[c]ccc1 + CS(=O)(=O)CC([NH])=O | 4.933 |
| C-H | COc1[c]ccc(NC(=O)CS(C)(=O)=O)c1 + hydrogen atom ([H]) | 4.943 |
| C-H | COc1cc[c]c(NC(=O)CS(C)(=O)=O)c1 + hydrogen atom ([H]) | 4.977 |